# Conformers, calculated (gas phase, atoms numbered as in the SMILES, hydrogens last, machine-learned potential, ±0.4 kJ/mol)

## C1CC[C@@H]2CSO[C@@H]2CC1

conformer	shape	energy above the lowest (kJ/mol)
1	differs in other angles	0.00
2	differs in other angles	3.62
3	differs in other angles	7.94
4	differs in other angles	11.96

## COC(CCN)(OC)[C@@H]1CO1

conformer	shape	energy above the lowest (kJ/mol)
1	C1-O2-C3-C4 -64°; O2-C3-C4-C5 -60°; C3-C4-C5-N6 70°; C4-C5-N6-H19 176°; O2-C3-O7-C8 60°; hydrogen bond N6-H···O2 2.29 Å	0.00
2	C1-O2-C3-C4 -179°; O2-C3-C4-C5 -64°; C3-C4-C5-N6 177°; C4-C5-N6-H19 67°; O2-C3-O7-C8 -65°	3.46
3	C1-O2-C3-C4 -175°; O2-C3-C4-C5 179°; C3-C4-C5-N6 69°; C4-C5-N6-H19 67°; O2-C3-O7-C8 50°; hydrogen bond N6-H···O7 2.29 Å	4.63
4	C1-O2-C3-C4 179°; O2-C3-C4-C5 -55°; C3-C4-C5-N6 -66°; C4-C5-N6-H19 -172°; O2-C3-O7-C8 -62°	5.02
5	C1-O2-C3-C4 -59°; O2-C3-C4-C5 -52°; C3-C4-C5-N6 -83°; C4-C5-N6-H19 73°; O2-C3-O7-C8 60°	5.98

## C=C[C@@H]1CC[C@@H](C(=C)C)C1

conformer	shape	energy above the lowest (kJ/mol)
1	C1-C2-C3-C4 -119°; C5-C6-C7-C8 0°	0.00
2	C1-C2-C3-C4 -119°; C5-C6-C7-C8 121°	2.02
3	C1-C2-C3-C4 -4°; C5-C6-C7-C8 -116°	2.63
4	C1-C2-C3-C4 125°; C5-C6-C7-C8 -114°	2.75
5	C1-C2-C3-C4 2°; C5-C6-C7-C8 121°	2.78

## C=C[C@@H]1CC[C@H](C(=C)C)C1

conformer	shape	energy above the lowest (kJ/mol)
1	C1-C2-C3-C4 -122°; C5-C6-C7-C8 -122°	0.00
2	C1-C2-C3-C4 -122°; C5-C6-C7-C8 112°	0.73
3	C1-C2-C3-C4 -122°; C5-C6-C7-C8 2°	1.85
4	C1-C2-C3-C4 123°; C5-C6-C7-C8 -120°	3.10
5	C1-C2-C3-C4 123°; C5-C6-C7-C8 111°	3.62

## CS[C@@H](CC[C@@H](O)n1cnnn1)[C@@]1(C(F)(F)F)CCCCO1

conformer	shape	energy above the lowest (kJ/mol)
1	C1-S2-C3-C4 89°; S2-C3-C4-C5 -173°; C3-C4-C5-C6 60°; C4-C5-C6-O7 -76°; C5-C6-O7-H32 9°; C3 on C13 equatorial; C14 on C13 axial; hydrogen bond O7-H···O22 1.74 Å	0.00
2	C1-S2-C3-C4 -38°; S2-C3-C4-C5 -65°; C3-C4-C5-C6 -175°; C4-C5-C6-O7 177°; C5-C6-O7-H32 53°; C3 on C13 equatorial; C14 on C13 axial	3.12
3	C1-S2-C3-C4 108°; S2-C3-C4-C5 -66°; C3-C4-C5-C6 179°; C4-C5-C6-O7 62°; C5-C6-O7-H32 54°; C3 on C13 equatorial; C14 on C13 axial	7.44
4	C1-S2-C3-C4 82°; S2-C3-C4-C5 61°; C3-C4-C5-C6 -122°; C4-C5-C6-O7 55°; C5-C6-O7-H32 29°; C3 on C13 equatorial; C14 on C13 axial	9.02
5	C1-S2-C3-C4 150°; S2-C3-C4-C5 -99°; C3-C4-C5-C6 82°; C4-C5-C6-O7 -63°; C5-C6-O7-H32 54°	11.07

## CS[C@@H](CC[C@@H](O)n1cnnn1)[C@]1(C(F)(F)F)CCCCO1

conformer	shape	energy above the lowest (kJ/mol)
1	C1-S2-C3-C4 134°; S2-C3-C4-C5 -67°; C3-C4-C5-C6 -169°; C4-C5-C6-O7 -178°; C5-C6-O7-H32 55°; C3 on C13 equatorial; C14 on C13 axial	0.00
2	C1-S2-C3-C4 148°; S2-C3-C4-C5 -95°; C3-C4-C5-C6 57°; C4-C5-C6-O7 61°; C5-C6-O7-H32 -85°; C3 on C13 equatorial; C14 on C13 axial	0.61
3	C1-S2-C3-C4 -42°; S2-C3-C4-C5 -66°; C3-C4-C5-C6 176°; C4-C5-C6-O7 -55°; C5-C6-O7-H32 176°; C3 on C13 equatorial; C14 on C13 axial	4.66
4	C1-S2-C3-C4 143°; S2-C3-C4-C5 47°; C3-C4-C5-C6 137°; C4-C5-C6-O7 -66°; C5-C6-O7-H32 13°; hydrogen bond O7-H···O22 1.84 Å	10.14
5	C1-S2-C3-C4 -46°; S2-C3-C4-C5 -55°; C3-C4-C5-C6 -84°; C4-C5-C6-O7 63°; C5-C6-O7-H32 -172°	11.29